**Bond lengths and angles, computed (isolated molecules, atoms numbered as in the SMILES, hydrogens last)**

C[C@H]1S[C@H](C[C@@H](O)F)CN1/C=N/O

bond: length (Å)
C1-C2: 1.517
C2-S3: 1.825
S3-C4: 1.820
C4-C5: 1.517
C5-C6: 1.507
C6-O7: 1.380
C6-F8: 1.387
C4-C9: 1.514
C9-N10: 1.454
N10-C11: 1.371
C11=N12: 1.280
N12-O13: 1.417
N10-C2: 1.464
C1-H14: 1.089
C1-H15: 1.088
C1-H16: 1.089
C2-H17: 1.092
C4-H18: 1.090
C5-H19: 1.090
C5-H20: 1.092
C6-H21: 1.092
O7-H22: 0.959
C9-H23: 1.091
C9-H24: 1.096
C11-H25: 1.086
O13-H26: 0.958

angle: value (degrees)
C1-C2-S3: 112.6
C1-C2-N10: 111.4
S3-C2-N10: 105.4
C2-S3-C4: 91.9
S3-C4-C5: 111.7
S3-C4-C9: 102.6
C5-C4-C9: 113.1
C4-C5-C6: 112.6
C5-C6-O7: 108.7
C5-C6-F8: 108.4
O7-C6-F8: 109.5
C4-C9-N10: 105.5
C9-N10-C11: 118.0
C9-N10-C2: 115.1

C[C@H]1S[C@H](Cl)C[C@H](C(F)F)[C@@]1(C)[C@H](OC(F)(F)F)c1cccnc1

bond: length (Å)
C1-C2: 1.525
C2-S3: 1.814
S3-C4: 1.793
C4-Cl5: 1.806
C4-C6: 1.521
C6-C7: 1.534
C7-C8: 1.522
C8-F9: 1.363
C8-F10: 1.363
C7-C11: 1.557
C11-C12: 1.535
C11-C13: 1.553
C13-O14: 1.442
O14-C15: 1.341
C15-F16: 1.340
C15-F17: 1.320
C15-F18: 1.336
C13-C19: 1.511
C19:C20: 1.392
C20:C21: 1.386
C21:C22: 1.391
C22:N23: 1.334
N23:C24: 1.334
C11-C2: 1.561
C24:C19: 1.393
C1-H25: 1.087
C1-H26: 1.090
C1-H27: 1.088
C2-H28: 1.091
C4-H29: 1.086
C6-H30: 1.089
C6-H31: 1.089
C7-H32: 1.092
C8-H33: 1.085
C12-H34: 1.090
C12-H35: 1.087
C12-H36: 1.089
C13-H37: 1.091
C20-H38: 1.081
C21-H39: 1.080
C22-H40: 1.082
C24-H41: 1.084

angle: value (degrees)
C1-C2-S3: 107.2
C1-C2-C11: 115.9
S3-C2-C11: 114.1
C2-S3-C4: 98.4
S3-C4-Cl5: 112.9
S3-C4-C6: 112.8
Cl5-C4-C6: 108.2
C4-C6-C7: 113.1
C6-C7-C8: 107.6
C6-C7-C11: 112.3
C8-C7-C11: 114.5
C7-C8-F9: 108.7
C7-C8-F10: 111.0
F9-C8-F10: 106.4

C[C@H]1S[C@H](Cl)C[C@@H](C(F)F)[C@@]1(C)[C@@H](OC(F)(F)F)c1cccnc1

bond: length (Å)
C1-C2: 1.529
C2-S3: 1.815
S3-C4: 1.784
C4-Cl5: 1.805
C4-C6: 1.517
C6-C7: 1.535
C7-C8: 1.529
C8-F9: 1.358
C8-F10: 1.365
C7-C11: 1.567
C11-C12: 1.534
C11-C13: 1.550
C13-O14: 1.451
O14-C15: 1.340
C15-F16: 1.335
C15-F17: 1.339
C15-F18: 1.323
C13-C19: 1.505
C19:C20: 1.393
C20:C21: 1.386
C21:C22: 1.391
C22:N23: 1.335
N23:C24: 1.334
C11-C2: 1.566
C24:C19: 1.393
C1-H25: 1.089
C1-H26: 1.086
C1-H27: 1.086
C2-H28: 1.093
C4-H29: 1.086
C6-H30: 1.091
C6-H31: 1.088
C7-H32: 1.095
C8-H33: 1.087
C12-H34: 1.091
C12-H35: 1.085
C12-H36: 1.083
C13-H37: 1.091
C20-H38: 1.080
C21-H39: 1.080
C22-H40: 1.082
C24-H41: 1.085

angle: value (degrees)
C1-C2-S3: 104.8
C1-C2-C11: 118.3
S3-C2-C11: 114.2
C2-S3-C4: 98.9
S3-C4-Cl5: 112.5
S3-C4-C6: 112.3
Cl5-C4-C6: 109.7
C4-C6-C7: 114.1
C6-C7-C8: 106.5
C6-C7-C11: 114.3
C8-C7-C11: 119.4
C7-C8-F9: 112.5
C7-C8-F10: 107.6
F9-C8-F10: 105.5

C[C@H]1S[C@H](F)CC[C@H]1N(c1cnnc2onnc12)C(F)F

bond: length (Å)
C1-C2: 1.520
C2-S3: 1.824
S3-C4: 1.796
C4-F5: 1.391
C4-C6: 1.514
C6-C7: 1.525
C7-C8: 1.534
C8-N9: 1.477
N9-C10: 1.379
C10:C11: 1.416
C11:N12: 1.333
N12:N13: 1.333
N13:C14: 1.316
C14:O15: 1.342
O15:N16: 1.427
N16:N17: 1.253
N17:C18: 1.389
N9-C19: 1.414
C19-F20: 1.352
C19-F21: 1.369
C8-C2: 1.533
C18:C10: 1.395
C18:C14: 1.389
C1-H22: 1.089
C1-H23: 1.090
C1-H24: 1.088
C2-H25: 1.091
C4-H26: 1.089
C6-H27: 1.090
C6-H28: 1.091
C7-H29: 1.091
C7-H30: 1.090
C8-H31: 1.085
C11-H32: 1.077
C19-H33: 1.084

angle: value (degrees)
C1-C2-S3: 107.9
C1-C2-C8: 113.0
S3-C2-C8: 115.3
C2-S3-C4: 99.3
S3-C4-F5: 110.2
S3-C4-C6: 113.6
F5-C4-C6: 108.4
C4-C6-C7: 113.0
C6-C7-C8: 116.8
C7-C8-N9: 113.6
C7-C8-C2: 112.9
N9-C8-C2: 114.6
C8-N9-C10: 120.3
C8-N9-C19: 119.0

C[C@H]1S[C@H](F)CC[C@@H]1N(c1cnnc2onnc12)C(F)F

bond: length (Å)
C1-C2: 1.521
C2-S3: 1.819
S3-C4: 1.793
C4-F5: 1.392
C4-C6: 1.513
C6-C7: 1.524
C7-C8: 1.529
C8-N9: 1.481
N9-C10: 1.369
C10:C11: 1.416
C11:N12: 1.334
N12:N13: 1.331
N13:C14: 1.318
C14:O15: 1.340
O15:N16: 1.429
N16:N17: 1.252
N17:C18: 1.387
N9-C19: 1.417
C19-F20: 1.357
C19-F21: 1.357
C8-C2: 1.532
C18:C10: 1.399
C18:C14: 1.387
C1-H22: 1.089
C1-H23: 1.089
C1-H24: 1.089
C2-H25: 1.088
C4-H26: 1.089
C6-H27: 1.091
C6-H28: 1.091
C7-H29: 1.089
C7-H30: 1.089
C8-H31: 1.091
C11-H32: 1.076
C19-H33: 1.082

angle: value (degrees)
C1-C2-S3: 106.8
C1-C2-C8: 113.0
S3-C2-C8: 109.4
C2-S3-C4: 99.5
S3-C4-F5: 110.5
S3-C4-C6: 113.3
F5-C4-C6: 108.3
C4-C6-C7: 112.6
C6-C7-C8: 112.2
C7-C8-N9: 111.7
C7-C8-C2: 114.2
N9-C8-C2: 112.6
C8-N9-C10: 124.7
C8-N9-C19: 115.0

C[C@H]1S[C@@H](F)CC[C@H]1N(c1cnnc2onnc12)C(F)F

bond: length (Å)
C1-C2: 1.524
C2-S3: 1.820
S3-C4: 1.790
C4-F5: 1.395
C4-C6: 1.514
C6-C7: 1.525
C7-C8: 1.528
C8-N9: 1.478
N9-C10: 1.375
C10:C11: 1.417
C11:N12: 1.332
N12:N13: 1.335
N13:C14: 1.315
C14:O15: 1.341
O15:N16: 1.432
N16:N17: 1.251
N17:C18: 1.389
N9-C19: 1.413
C19-F20: 1.361
C19-F21: 1.355
C8-C2: 1.534
C18:C10: 1.394
C18:C14: 1.390
C1-H22: 1.089
C1-H23: 1.091
C1-H24: 1.087
C2-H25: 1.091
C4-H26: 1.090
C6-H27: 1.091
C6-H28: 1.090
C7-H29: 1.090
C7-H30: 1.090
C8-H31: 1.088
C11-H32: 1.077
C19-H33: 1.082

angle: value (degrees)
C1-C2-S3: 112.6
C1-C2-C8: 115.0
S3-C2-C8: 109.7
C2-S3-C4: 101.1
S3-C4-F5: 111.5
S3-C4-C6: 114.0
F5-C4-C6: 108.0
C4-C6-C7: 112.5
C6-C7-C8: 110.9
C7-C8-N9: 111.9
C7-C8-C2: 113.4
N9-C8-C2: 111.5
C8-N9-C10: 120.8
C8-N9-C19: 119.1